# Calculated bonds broken and formed (isolated molecules, 298.15 K, bond dissociation enthalpies in kJ/mol, machine-learned potential, ±2 kJ/mol)

CS(=O)(=O)CC(=O)CO + N -> CS(N)(=O)=O + CC(=O)CO: ΔH -11 kJ/mol
  broken: S-C in CS(=O)(=O)CC(=O)CO 271, N-H in N 449
  formed: S-N in CS(N)(=O)=O 328, C-H in CC(=O)CO 403